Computed conformers (isolated molecules, atoms numbered as in the SMILES, hydrogens last, ±0.1 kcal/mol)

**COC(=O)[C@]12CC[C@H]1CC[C@H]2C(=O)O**

| conformer | shape | energy above the lowest (kcal/mol) |
| --- | --- | --- |
| 1 | C1-O2-C3-O4 1°; O2-C3-C5-C6 64°; C10-C11-C12-O13 7°; C11-C12-O14-H28 -3°; hydrogen bond O14-H···O4 1.81 Å | 0.00 |
| 2 | C1-O2-C3-O4 -1°; O2-C3-C5-C6 177°; C10-C11-C12-O13 6°; C11-C12-O14-H28 -177° | 1.07 |
| 3 | C1-O2-C3-O4 1°; O2-C3-C5-C6 26°; C10-C11-C12-O13 136°; C11-C12-O14-H28 -178° | 1.66 |
| 4 | C1-O2-C3-O4 -1°; O2-C3-C5-C6 -164°; C10-C11-C12-O13 141°; C11-C12-O14-H28 -178° | 2.04 |

**COC(=O)[C@]12CC[C@H]1CC[C@@H]2C(=O)O**

| conformer | shape | energy above the lowest (kcal/mol) |
| --- | --- | --- |
| 1 | C1-O2-C3-O4 3°; O2-C3-C5-C6 -96°; C10-C11-C12-O13 -89°; C11-C12-O14-H28 -177° | 0.00 |
| 2 | C1-O2-C3-O4 -1°; O2-C3-C5-C6 76°; C10-C11-C12-O13 -83°; C11-C12-O14-H28 -178° | 0.14 |
| 3 | C1-O2-C3-O4 4°; O2-C3-C5-C6 -45°; C10-C11-C12-O13 -12°; C11-C12-O14-H28 177° | 1.64 |
| 4 | C1-O2-C3-O4 -5°; O2-C3-C5-C6 -178°; C10-C11-C12-O13 -144°; C11-C12-O14-H28 178° | 2.78 |
| 5 | C1-O2-C3-O4 3°; O2-C3-C5-C6 2°; C10-C11-C12-O13 -144°; C11-C12-O14-H28 178° | 2.82 |